Tautomeric equilibria, computed (isolated molecules, 298.15 K, from a machine-learned potential, ±0.019 eV):

tautomer A: tautomer B | ΔH (A to B) (eV) | ΔG (A to B) (eV)
- COCN=C(O)CC1CC1: COCNC(=O)CC1CC1 | -0.498 | -0.520
- COCNC(O)=CC1CC1: COCNC(=O)CC1CC1 | -0.991 | -1.013
- COCNC(O)=CCO: COCNC(=O)CCO | -1.035 | -1.033
- COCN=C(O)CCO: COCNC(=O)CCO | -0.541 | -0.541